# Interaction energies (calculated, isolated molecules, molecules kept rigid in the shapes that they have in contact, zero with the same shapes far apart, from a machine-learned potential, ±0.004 eV)

## O=N[C@@H](O)C[SiH3] and Cl, N···Cl

| distance (Å) | interaction energy (eV) |
| --- | --- |
| 2.92 | -0.076 |
| 3.12 | -0.178 |
| 3.32 | -0.201 |
| 3.52 | -0.188 |
| 3.72 | -0.162 |
| 4.02 | -0.120 |
| 4.32 | -0.085 |
| 4.82 | -0.047 |
| 5.32 | -0.026 |
| 6.32 | -0.009 |
| 7.32 | -0.003 |
| 9.32 | 0.000 |

## NC(N)=O and OCCO, O···H

| distance (Å) | interaction energy (eV) |
| --- | --- |
| 1.43 | -0.209 |
| 1.63 | -0.573 |
| 1.83 | -0.651 |
| 2.03 | -0.610 |
| 2.23 | -0.529 |
| 2.53 | -0.401 |
| 2.83 | -0.297 |
| 3.33 | -0.181 |
| 3.83 | -0.115 |
| 4.83 | -0.053 |
| 5.83 | -0.027 |
| 7.83 | -0.011 |

## NCS(=O)(=O)O and CBr, H···Br

| distance (Å) | interaction energy (eV) |
| --- | --- |
| 2.43 | -0.140 |
| 2.63 | -0.242 |
| 2.83 | -0.266 |
| 3.03 | -0.252 |
| 3.23 | -0.224 |
| 3.53 | -0.178 |
| 3.83 | -0.138 |
| 4.33 | -0.090 |
| 4.83 | -0.061 |
| 5.83 | -0.031 |
| 6.83 | -0.018 |
| 8.83 | -0.008 |

## CO[SiH2]CCO and FC(F)F, Si···C

| distance (Å) | interaction energy (eV) |
| --- | --- |
| 3.74 | -0.095 |
| 3.94 | -0.199 |
| 4.14 | -0.223 |
| 4.34 | -0.209 |
| 4.54 | -0.182 |
| 4.84 | -0.136 |
| 5.14 | -0.098 |
| 5.64 | -0.054 |
| 6.14 | -0.029 |
| 7.14 | -0.008 |
| 8.14 | -0.002 |
| 10.14 | 0.001 |

## O=CC(=O)Br and c1cnc[nH]1, C···N

| distance (Å) | interaction energy (eV) |
| --- | --- |
| 2.16 | -0.266 |
| 2.36 | -0.404 |
| 2.56 | -0.437 |
| 2.76 | -0.416 |
| 2.96 | -0.370 |
| 3.26 | -0.292 |
| 3.56 | -0.222 |
| 4.06 | -0.138 |
| 4.56 | -0.088 |
| 5.56 | -0.038 |
| 6.56 | -0.018 |
| 8.56 | -0.006 |

## C[C@@H](F)[N+](=O)[O-] and COC=O, O···C

| distance (Å) | interaction energy (eV) |
| --- | --- |
| 2.69 | -0.143 |
| 2.89 | -0.228 |
| 3.09 | -0.247 |
| 3.29 | -0.236 |
| 3.49 | -0.211 |
| 3.79 | -0.169 |
| 4.09 | -0.132 |
| 4.59 | -0.086 |
| 5.09 | -0.058 |
| 6.09 | -0.029 |
| 7.09 | -0.016 |
| 9.09 | -0.007 |